Heats of reaction, computed (isolated molecules, 298.15 K, ±0.7 kcal/mol)

| reaction | heat of reaction (kcal/mol) |
| --- | --- |
| CC(C)(C)C1CCN(c2ccccc2)C1 + chlorine, ClCl -> CC(C)(C)C1CCN(c2cccc(Cl)c2)C1 + hydrogen chloride, Cl | -30.3 |
| CC(C)(C)N1CCC(Br)C1 + methane, C -> ethane, CC + CC(C)N1CCC(Br)C1 | 3.6 |
| CC(C)(C)N1CCC(C#N)C1 + water, O -> CC(C)(C)N1CCC(C(N)=O)C1 | -19.5 |
| CC(C)(C)N1CCC(C(=O)O)C1 -> CC(C)(C)N1CCCC1 + carbon dioxide, O=C=O | -3.4 |
| CC(C)(C)N1CCC(CN)C1 + methane, C -> CC1CCN(C(C)(C)C)C1 + methylamine, CN | 4.8 |
| CC(C)(C)N1CCC(Cc2ccccc2)C1 + methane, C -> ethane, CC + CC(C)N1CCC(Cc2ccccc2)C1 | 3.1 |
| CC(C)(C)N1CCC(Cl)C1 -> CC(C)(C)N1C=CCC1 + hydrogen chloride, Cl | 10.0 |
| CC(C)(C)N1CCC(F)C1 + methane, C -> ethane, CC + CC(C)N1CCC(F)C1 | 3.9 |